Computed enthalpies of homolysis (gas phase, 298.15 K, from a machine-learned potential, ±2 kJ/mol)

O=C(CBr)c1cnns1:

bond,radicals formed,enthalpy of homolysis (kJ/mol)
C-H,O=C(CBr)c1[c]nns1 + [H],487.0
C-C,O=[C]CBr + [c]1cnns1,418.9
C-H,O=C([CH]Br)c1cnns1 + [H],381.6
C-C,O=[C]c1cnns1 + [CH2]Br,343.7
C-Br,[CH2]C(=O)c1cnns1 + [Br],256.7

O=C(CBr)c1nn[nH]n1:

bond,radicals formed,enthalpy of homolysis (kJ/mol)
N-H,O=C(CBr)C1=N[N]N=N1 + [H],477.3
C-C,O=[C]CBr + [c]1nn[nH]n1,428.5
C-H,O=C([CH]Br)c1nn[nH]n1 + [H],377.2
C-C,O=[C]c1nn[nH]n1 + [CH2]Br,351.7
C-Br,[CH2]C(=O)c1nn[nH]n1 + [Br],253.3

O=C(CC(=O)Oc1nnccc1C(=O)O)Nc1cc[nH]n1:

bond,radicals formed,enthalpy of homolysis (kJ/mol)
C-H,O=C(CC(=O)Oc1nnccc1C(=O)O)Nc1[c]c[nH]n1 + [H],510.1
C-H,O=C(CC(=O)Oc1nnccc1C(=O)O)Nc1c[c][nH]n1 + [H],500.1
C-N,[NH]C(=O)CC(=O)Oc1nnccc1C(=O)O + [c]1cc[nH]n1,497.9
C-H,O=C(CC(=O)Oc1nnc[c]c1C(=O)O)Nc1cc[nH]n1 + [H],473.6
O-H,[O]C(=O)c1ccnnc1OC(=O)CC(=O)Nc1cc[nH]n1 + [H],467.0
C-O,O=[C]c1ccnnc1OC(=O)CC(=O)Nc1cc[nH]n1 + [OH],461.1
C-H,O=C(CC(=O)Oc1nn[c]cc1C(=O)O)Nc1cc[nH]n1 + [H],448.3
C-C,O=C(CC(=O)Oc1[c]ccnn1)Nc1cc[nH]n1 + O=[C]O,432.8
C-O,[O]C(=O)CC(=O)Nc1cc[nH]n1 + O=C(O)c1[c]nncc1,421.0
N-H,O=C(CC(=O)Oc1nnccc1C(=O)O)[N]c1cc[nH]n1 + [H],418.3
N-H,O=C(CC(=O)Oc1nnccc1C(=O)O)NC1=N[N]C=C1 + [H],399.1
C-H,O=C([CH]C(=O)Oc1nnccc1C(=O)O)Nc1cc[nH]n1 + [H],389.0
C-C,[CH2]C(=O)Nc1cc[nH]n1 + O=[C]Oc1nnccc1C(=O)O,379.8
C-N,O=[C]CC(=O)Oc1nnccc1C(=O)O + [NH]c1cc[nH]n1,371.6
C-C,O=[C]Nc1cc[nH]n1 + [CH2]C(=O)Oc1nnccc1C(=O)O,355.8
C-O,O=[C]CC(=O)Nc1cc[nH]n1 + [O]c1nnccc1C(=O)O,345.5